**Computed bonds broken and formed (gas phase, 298.15 K, bond dissociation enthalpies in kJ/mol, ±2 kJ/mol)**

N#CC=CC=Nc1cccs1 + F -> FC=CC=Nc1cccs1 + C#N: ΔH 76.7 kJ/mol
  broken: C-C in N#CC=CC=Nc1cccs1 556.7, F-H in F 570.3
  formed: C-F in FC=CC=Nc1cccs1 522.0, C-H in C#N 528.3

CC(=O)Nc1cc(C(N)=O)on1 + CCl -> C + NC(=O)c1cc(NC(=O)CCl)no1: ΔH -7.8 kJ/mol
  broken: H-C in CC(=O)Nc1cc(C(N)=O)on1 410.6, C-Cl in CCl 349.7
  formed: H-C in C 438.0, C-Cl in NC(=O)c1cc(NC(=O)CCl)no1 330.1

COC(=O)CC(=O)c1cccc(C(C)(C)C)c1 + Br -> COC(=O)CC(=O)c1cccc(Br)c1 + CC(C)C: ΔH 34.5 kJ/mol
  broken: C-C in COC(=O)CC(=O)c1cccc(C(C)(C)C)c1 416.3, Br-H in Br 364.7
  formed: C-Br in COC(=O)CC(=O)c1cccc(Br)c1 341.6, C-H in CC(C)C 404.9